## Interaction energies (computed, gas phase, molecules kept rigid in the shapes that they have in contact, zero with the same shapes far apart, ±0.1 kcal/mol)

### CC(N)=O (acetamide) and O=CC=O (glyoxal), O···C

distance (Å)  energy (kcal/mol)
2.26          -5.0
2.46          -8.1
2.66          -8.8
2.86          -8.4
3.06          -7.5
3.36          -5.9
3.66          -4.5
4.16          -2.8
4.66          -1.8
5.66          -0.8
6.66          -0.4
8.66          -0.2

### OC(O)([SiH3])CS and CNC(C)=O (N-methylacetamide), Si···N

distance (Å)  energy (kcal/mol)
3.11          -4.2
3.31          -6.1
3.51          -6.6
3.71          -6.3
3.91          -5.6
4.21          -4.5
4.51          -3.4
5.01          -2.1
5.51          -1.4
6.51          -0.6
7.51          -0.3
9.51          -0.1

### O=C([SiH3])C1CC1 and CN (methylamine), Si···N

distance (Å)  energy (kcal/mol)
2.54          -4.0
2.74          -6.6
2.94          -7.2
3.14          -6.8
3.34          -6.0
3.64          -4.7
3.94          -3.5
4.44          -2.0
4.94          -1.2
5.94          -0.4
6.94          -0.2
8.94          -0.1

### CNC (dimethylamine) and Oc1ccccc1 (phenol), N···H

distance (Å)  energy (kcal/mol)
1.40          -3.9
1.60          -10.1
1.80          -11.4
2.00          -10.7
2.20          -9.3
2.50          -7.1
2.80          -5.2
3.30          -3.1
3.80          -1.9
4.80          -0.8
5.80          -0.4
7.80          -0.1